**Conformers (computed, gas phase, atoms numbered as in the SMILES, hydrogens last, machine-learned potential, ±0.4 kJ/mol)**

Nc1nc(NC(=O)[C@@H]2CCCC[C@H]2NO)oc1Nc1ccc[nH]1

| conformer | shape | relative energy (kJ/mol) |
| --- | --- | --- |
| 1 | H24-N1-C2-N3 -162°; N3-C4-N5-C6 -15°; C4-N5-C6-O7 170°; N5-C6-C8-C9 -122°; C12-C13-N14-O15 48°; C6 on C8 equatorial; N14 on C13 equatorial; hydrogen bond O15-H···N3 1.89 Å | 0.0 |
| 2 | H24-N1-C2-N3 164°; N3-C4-N5-C6 -145°; C4-N5-C6-O7 -176°; N5-C6-C8-C9 45°; C12-C13-N14-O15 60°; C6 on C8 equatorial; N14 on C13 equatorial; hydrogen bond O15-H···O7 2.24 Å | 15.7 |
| 3 | H24-N1-C2-N3 152°; N3-C4-N5-C6 160°; C4-N5-C6-O7 7°; N5-C6-C8-C9 177°; C12-C13-N14-O15 -61° | 24.6 |
| 4 | H24-N1-C2-N3 28°; N3-C4-N5-C6 167°; C4-N5-C6-O7 6°; N5-C6-C8-C9 177°; C12-C13-N14-O15 -60° | 25.5 |
| 5 | H24-N1-C2-N3 -25°; N3-C4-N5-C6 4°; C4-N5-C6-O7 2°; N5-C6-C8-C9 67°; C12-C13-N14-O15 -75°; C6 on C8 equatorial; N14 on C13 equatorial | 28.5 |

OCc1ncccc1O

| conformer | shape | relative energy (kJ/mol) |
| --- | --- | --- |
| 1 | H10-O1-C2-C3 -174°; O1-C2-C3-N4 -143°; C7-C8-O9-H16 164°; hydrogen bond O9-H···O1 1.83 Å | 0.0 |
| 2 | H10-O1-C2-C3 0°; O1-C2-C3-N4 0°; C7-C8-O9-H16 -1°; hydrogen bond O1-H···N4 1.99 Å | 3.3 |
| 3 | H10-O1-C2-C3 -64°; O1-C2-C3-N4 -122°; C7-C8-O9-H16 0° | 13.9 |
| 4 | H10-O1-C2-C3 169°; O1-C2-C3-N4 103°; C7-C8-O9-H16 0° | 24.5 |

NC[C@@H]1C[C@@H]2CCN[C@@H]2C[C@@H]1NB(O)O

| conformer | shape | relative energy (kJ/mol) |
| --- | --- | --- |
| 1 | H16-N1-C2-C3 -69°; N1-C2-C3-C4 54°; C10-C11-N12-B13 154°; C11-N12-B13-O14 167°; N12-B13-O14-H34 175°; C2 on C3 equatorial; C6 on C5 equatorial; N8 on C9 axial; N12 on C11 axial; hydrogen bond N12-H···N8 2.18 Å | 0.0 |
| 2 | H16-N1-C2-C3 177°; N1-C2-C3-C4 71°; C10-C11-N12-B13 117°; C11-N12-B13-O14 0°; N12-B13-O14-H34 179° | 8.9 |
| 3 | H16-N1-C2-C3 -67°; N1-C2-C3-C4 70°; C10-C11-N12-B13 114°; C11-N12-B13-O14 2°; N12-B13-O14-H34 179° | 10.7 |
| 4 | H16-N1-C2-C3 -68°; N1-C2-C3-C4 68°; C10-C11-N12-B13 109°; C11-N12-B13-O14 2°; N12-B13-O14-H34 176°; hydrogen bond N12-H···N1 2.28 Å | 14.1 |
| 5 | H16-N1-C2-C3 172°; N1-C2-C3-C4 -66°; C10-C11-N12-B13 81°; C11-N12-B13-O14 177°; N12-B13-O14-H34 0°; C2 on C3 equatorial; C6 on C5 equatorial; N8 on C9 axial; N12 on C11 axial | 14.1 |